## Calculated reaction energies (isolated molecules, 298.15 K, machine-learned potential, ±3 kJ/mol)

reaction: reaction enthalpy (kJ/mol), ΔG (kJ/mol)
- C=CC1COC(CN)C1 + Br → CC(Br)C1COC(CN)C1: -79.2, -35.0
- C=CC1COC(CN)C1 + O → CC(O)C1COC(CN)C1: -48.7, -0.5
- C=CC1COC(F)C1 + ClCl → C=CC1CC(F)OC1Cl + Cl: -134.4, -130.8
- C=CC1COC(F)C1 + Br → FC1CC(CCBr)CO1: -67.4, -22.9
- CC(=O)C1CC(C)CO1 + CN → CN=C(C)C1CC(C)CO1 + O: -3.0, 1.0
- CC(=O)C1CC(C)CO1 + C#N → CC1COC(C(C)(O)C#N)C1: -62.7, -11.8